**Conformers (computed, isolated molecules, atoms numbered as in the SMILES, hydrogens last, from a machine-learned potential, ±0.004 eV)**

**C1CS[C@@H]2[C@@H](C1)CC[C@H]1CCSC[C@@H]12**

{"conformer": "1", "shape": "differs in other angles", "relative_energy_ev": 0.000}
{"conformer": "2", "shape": "differs in other angles", "relative_energy_ev": 0.151}
{"conformer": "3", "shape": "differs in other angles", "relative_energy_ev": 0.277}
{"conformer": "4", "shape": "differs in other angles", "relative_energy_ev": 0.322}

**C1CS[C@@H]2[C@@H](C1)CO[C@@H]1OCC[C@@H]12**

{"conformer": "1", "shape": "C13 on C4 equatorial; C7 on C5 equatorial; S3 on C4 equatorial; C6 on C5 equatorial; O10 on C9 equatorial; C12 on C13 axial", "relative_energy_ev": 0.000}
{"conformer": "2", "shape": "differs in other angles", "relative_energy_ev": 0.136}
{"conformer": "3", "shape": "differs in other angles", "relative_energy_ev": 0.214}
{"conformer": "4", "shape": "differs in other angles", "relative_energy_ev": 0.302}

**C1CS[C@@H]2[C@@H](C1)CO[C@@H]1OCC[C@H]12**

{"conformer": "1", "shape": "C13 on C4 equatorial; C7 on C5 equatorial; S3 on C4 equatorial; C6 on C5 equatorial; O10 on C9 equatorial; C12 on C13 equatorial", "relative_energy_ev": 0.000}
{"conformer": "2", "shape": "differs in other angles", "relative_energy_ev": 0.199}

**C1CS[C@@H]2[C@@H](C1)CO[C@H]1OCC[C@@H]12**

{"conformer": "1", "shape": "differs in other angles", "relative_energy_ev": 0.000}
{"conformer": "2", "shape": "differs in other angles", "relative_energy_ev": 0.128}

**C1CS[C@@H]2[C@H](C1)CO[C@@H]1OCC[C@H]12**

{"conformer": "1", "shape": "C13 on C4 axial; C7 on C5 equatorial; S3 on C4 equatorial; C6 on C5 axial; O10 on C9 equatorial; C12 on C13 equatorial", "relative_energy_ev": 0.000}
{"conformer": "2", "shape": "differs in other angles", "relative_energy_ev": 0.305}

**C1CS[C@@H]2C[C@@H](OC[C@@H]3CCC[C@H]4NCS[C@H]34)C[C@H]2C1**

{"conformer": "1", "shape": "C5-C6-O7-C8 -170°; C6-O7-C8-C9 174°; O7-C8-C9-C10 61°; C5 on C4 equatorial; C18 on C19 equatorial; C8 on C9 axial; N14 on C13 equatorial; S16 on C17 equatorial", "relative_energy_ev": 0.000}
{"conformer": "2", "shape": "C5-C6-O7-C8 -79°; C6-O7-C8-C9 164°; O7-C8-C9-C10 60°", "relative_energy_ev": 0.124}
{"conformer": "3", "shape": "C5-C6-O7-C8 -170°; C6-O7-C8-C9 168°; O7-C8-C9-C10 64°", "relative_energy_ev": 0.141}
{"conformer": "4", "shape": "C5-C6-O7-C8 -170°; C6-O7-C8-C9 -179°; O7-C8-C9-C10 -60°", "relative_energy_ev": 0.195}
{"conformer": "5", "shape": "C5-C6-O7-C8 -82°; C6-O7-C8-C9 -89°; O7-C8-C9-C10 -67°", "relative_energy_ev": 0.239}